Reaction energies, computed (isolated molecules, 298.15 K, ±3 kJ/mol)

reaction: type; heat of reaction (kJ/mol); Gibbs energy of reaction (kJ/mol)
CCC(N)C(=O)NCC(F)(F)F + water, O ⇌ CCC(N)C(=O)O + NCC(F)(F)F: hydrolysis of the C(=O)-N bond; 26; 17
CCC(N)C(=O)NCC(F)(F)F + chlorine, ClCl ⇌ CCC(N)C(=O)NC(Cl)C(F)(F)F + hydrogen chloride, Cl: chlorination of a saturated carbon; -109; -107
CCC(N)C(=O)NCC(F)(F)F + methane, C ⇌ CCC(C)N + O=CNCC(F)(F)F: exchange of groups with methane; 47; 35
CCC(N)C(=O)NCC(F)(F)F + methane, C ⇌ propane, CCC + NCC(=O)NCC(F)(F)F: exchange of groups with methane; 24; 14
CCC(N)C(=O)NCC1CC1 + hydrogen, [H][H] ⇌ CCC(N)C(=O)NCC(C)C: opening of the three-membered ring with hydrogen; -161; -128
CCC(N)C(=O)NCC1CC1 + chlorine, ClCl ⇌ NC(CCCl)C(=O)NCC1CC1 + hydrogen chloride, Cl: chlorination of a saturated carbon; -119; -116
CCC(N)C(=O)NCC1CC1 + methane, C ⇌ methylcyclopropane, CC1CC1 + CCC(N)C(=O)NC: exchange of groups with methane; 21; 8
CCC(N)C(=O)NCC1CC1 + chlorine, ClCl ⇌ CCC(N)C(=O)NCC1(Cl)CC1 + hydrogen chloride, Cl: chlorination of a saturated carbon; -131; -128
CCC(N)C(=O)NCCC(=O)O + chlorine, ClCl ⇌ NC(CCCl)C(=O)NCCC(=O)O + hydrogen chloride, Cl: chlorination of a saturated carbon; -120; -117
CCC(N)C(=O)NCCC(=O)O + methane, C ⇌ propane, CCC + NCC(=O)NCCC(=O)O: exchange of groups with methane; 23; 13
CCC(N)C(=O)NCCC(=O)O + chlorine, ClCl ⇌ CCC(N)C(=O)NCC(Cl)C(=O)O + hydrogen chloride, Cl: chlorination of a saturated carbon; -106; -104
CCC(N)C(=O)NCCC(=O)O + methanol, CO ⇌ CCC(N)C(=O)NCCC(=O)OC + water, O: esterification with methanol; -21; -15
CCC(N)C(=O)NCCN + chlorine, ClCl ⇌ CC(Cl)C(N)C(=O)NCCN + hydrogen chloride, Cl: chlorination of a saturated carbon; -130; -126
CCC(N)C(=O)NCCN + chlorine, ClCl ⇌ CCC(N)C(=O)NCC(N)Cl + hydrogen chloride, Cl: chlorination of a saturated carbon; -151; -147
CCC(N)C(=O)NCCN + water, O ⇌ CCC(N)C(=O)O + NCCN: hydrolysis of the C(=O)-N bond; 35; 27
CCC(N)C(=O)NCCN + methane, C ⇌ CCC(C)N + NCCNC=O: exchange of groups with methane; 38; 28
CCC(N)C(=O)NCCO + chlorine, ClCl ⇌ NC(CCCl)C(=O)NCCO + hydrogen chloride, Cl: chlorination of a saturated carbon; -118; -115
CCC(N)C(=O)NCCO + methane, C ⇌ CCNC(=O)C(N)CC + methanol, CO: exchange of groups with methane; 26; 17
CCC(N)C(=O)NCCO + chlorine, ClCl ⇌ CCC(N)(Cl)C(=O)NCCO + hydrogen chloride, Cl: chlorination of a saturated carbon; -138; -132
CCC(N)C(=O)NCCO ⇌ CCC(N)C(=O)NCC=O + hydrogen, [H][H]: loss of hydrogen from the alcohol; 73; 36
CCC(N)C(=O)NCF + chlorine, ClCl ⇌ CCC(N)(Cl)C(=O)NCF + hydrogen chloride, Cl: chlorination of a saturated carbon; -130; -125
CCC(N)C(=O)NCF + water, O ⇌ CCC(N)C(=O)O + NCF: hydrolysis of the C(=O)-N bond; 13; 7
CCC(N)C(=O)NCF + methane, C ⇌ CCC(C)N + O=CNCF: exchange of groups with methane; 45; 36
CCC(N)C(=O)NCF + chlorine, ClCl ⇌ CCC(N)C(=O)NC(F)Cl + hydrogen chloride, Cl: chlorination of a saturated carbon; -124; -121
CCC(N)C(=O)NCN(C)C + methane, C ⇌ ethane, CC + CC(N)C(=O)NCN(C)C: exchange of groups with methane; 10; 6
CCC(N)C(=O)NCN(C)C + methane, C ⇌ propane, CCC + CN(C)CNC(=O)CN: exchange of groups with methane; 24; 15
CCC(N)C(=O)NCN(C)C + chlorine, ClCl ⇌ CCC(N)C(=O)NCN(C)CCl + hydrogen chloride, Cl: chlorination of a saturated carbon; -128; -127
CCC(N)C(=O)NCN(C)C + chlorine, ClCl ⇌ CCC(N)(Cl)C(=O)NCN(C)C + hydrogen chloride, Cl: chlorination of a saturated carbon; -129; -125
CCC(N)C(=O)NCS + chlorine, ClCl ⇌ CC(Cl)C(N)C(=O)NCS + hydrogen chloride, Cl: chlorination of a saturated carbon; -135; -131
CCC(N)C(=O)NCS + methane, C ⇌ CC(=O)NCS + CCCN: exchange of groups with methane; 30; 16
CCC(N)C(=O)NCS + water, O ⇌ CCC(N)C(=O)O + NCS: hydrolysis of the C(=O)-N bond; 31; 22
CCC(N)C(=O)NCS + methane, C ⇌ propane, CCC + NCC(=O)NCS: exchange of groups with methane; 23; 14
CCC(N)C(=O)NCS(C)(=O)=O + methane, C ⇌ propane, CCC + CS(=O)(=O)CNC(=O)CN: exchange of groups with methane; 23; 14
CCC(N)C(=O)NCS(C)(=O)=O + chlorine, ClCl ⇌ CCC(N)C(=O)NC(Cl)S(C)(=O)=O + hydrogen chloride, Cl: chlorination of a saturated carbon; -105; -102
CCC(N)C(=O)NCS(C)(=O)=O + methane, C ⇌ CC(=O)NCS(C)(=O)=O + CCCN: exchange of groups with methane; 31; 16
CCC(N)C(=O)NCS(C)(=O)=O + water, O ⇌ CCC(N)C(=O)O + CS(=O)(=O)CN: hydrolysis of the C(=O)-N bond; 33; 22
CCC(N)C(=O)NCSC + chlorine, ClCl ⇌ CCC(N)C(=O)NCSCCl + hydrogen chloride, Cl: chlorination of a saturated carbon; -113; -109
CCC(N)C(=O)NCSC + hydrogen peroxide, OO ⇌ CCC(N)C(=O)NCS(C)=O + water, O: oxidation of the sulfur atom with hydrogen peroxide; -217; -208
CCC(N)C(=O)NCSC + water, O ⇌ CCC(N)C(=O)O + CSCN: hydrolysis of the C(=O)-N bond; 32; 22
CCC(N)C(=O)NCSC + chlorine, ClCl ⇌ CCC(N)C(=O)NC(Cl)SC + hydrogen chloride, Cl: chlorination of a saturated carbon; -117; -115
CCC(N)C(=O)NCc1ccncc1 + nitric acid, O[N+](=O)[O-] ⇌ CCC(N)C(=O)NCc1ccnc([N+](=O)[O-])c1 + water, O: nitration of the aromatic ring with nitric acid; -121; -115
CCC(N)C(=O)NCc1ccncc1 + chlorine, ClCl ⇌ CCC(N)C(=O)NCc1ccnc(Cl)c1 + hydrogen chloride, Cl: chlorination of the aromatic ring; -129; -126
CCC(N)C(=O)NCc1ccncc1 + water, O ⇌ CCC(N)C(=O)O + NCc1ccncc1: hydrolysis of the C(=O)-N bond; 36; 24
CCC(N)C(=O)NCc1ccncc1 + methane, C ⇌ CCC(N)C(=O)NC + Cc1ccncc1: exchange of groups with methane; 17; -1
CCCNC(=O)C(C)N + methane, C ⇌ propane, CCC + CNC(=O)C(C)N: exchange of groups with methane; 20; 11
CCCNC(=O)C(C)N + methane, C ⇌ CC(C)N + CCCNC=O: exchange of groups with methane; 42; 31
CCCNC(=O)C(C)N + chlorine, ClCl ⇌ CC(Cl)CNC(=O)C(C)N + hydrogen chloride, Cl: chlorination of a saturated carbon; -137; -134
CCCNC(=O)C(C)N + chlorine, ClCl ⇌ CCCNC(=O)C(C)(N)Cl + hydrogen chloride, Cl: chlorination of a saturated carbon; -132; -128